# Calculated bonds broken and formed (gas phase, 298.15 K, bond dissociation enthalpies in kJ/mol, machine-learned potential, ±2 kJ/mol)

CC(=O)NC1CCCC1C(C)=O + hydrogen fluoride (F) -> CC(=O)NF + acetylcyclopentane (CC(=O)C1CCCC1)
Broken: N-C in CC(=O)NC1CCCC1C(C)=O 399.3, F-H in hydrogen fluoride (F) 570.3
Formed: N-F in CC(=O)NF 300.9, C-H in acetylcyclopentane (CC(=O)C1CCCC1) 405.7
ΔH = 969.6 - 706.6 = 263.0 kJ/mol